Heats of reaction, computed (gas phase, 298.15 K, from a machine-learned potential, ±0.8 kcal/mol)

reaction	type	ΔH (kcal/mol)	Gibbs energy of reaction (kcal/mol)
CC(=CCC#N)c1ccc(C#N)cc1 + chlorine (ClCl) -> CC(=CCC#N)c1ccc(C#N)cc1Cl + hydrogen chloride (Cl)	chlorination of the aromatic ring	-27.9	-27.2
CC(=CCC#N)c1ccc(C#N)cc1 + bromine (BrBr) -> CC(Br)(c1ccc(C#N)cc1)C(Br)CC#N	addition of bromine to the C=C bond	-23.4	-10.8
CC(=CCC#N)c1ccc(C#N)cc1 + hydrogen chloride (Cl) -> CC(c1ccc(C#N)cc1)C(Cl)CC#N	addition of hydrogen chloride to the C=C bond	-13.1	-1.7
CC(=CCC#N)c1ccc(C#N)cc1 + chlorine (ClCl) -> N#CCC=C(CCl)c1ccc(C#N)cc1 + hydrogen chloride (Cl)	chlorination of a saturated carbon	-26.2	-25.5
CC(C)c1cc2ccc(N)cc2o1 + chlorine (ClCl) -> CC(C)c1cc2cc(Cl)c(N)cc2o1 + hydrogen chloride (Cl)	chlorination of the aromatic ring	-30.1	-29.3
CC(C)c1cc2ccc(N)cc2o1 + nitric acid (O[N+](=O)[O-]) -> CC(C)c1cc2c([N+](=O)[O-])cc(N)cc2o1 + water (O)	nitration of the aromatic ring with nitric acid	-31.5	-29.9
CC(C)c1cc2ccc(N)cc2o1 + chlorine (ClCl) -> CC(CCl)c1cc2ccc(N)cc2o1 + hydrogen chloride (Cl)	chlorination of a saturated carbon	-28.5	-27.9
CC(C)c1cc2ccc(N)cc2o1 + methane (C) -> ethane (CC) + CCc1cc2ccc(N)cc2o1	exchange of groups with methane	3.9	2.9